Electron affinities of radicals (calculated, gas phase, 298.15 K, ±1.9 kJ/mol):

{"radical": "COC1=N[N]C=C1O", "anion": "COc1n[n-]cc1O", "electron_affinity_kj_per_mol": 217}
{"radical": "COc1n[nH]cc1[O]", "anion": "COc1n[nH]cc1[O-]", "electron_affinity_kj_per_mol": 160}
{"radical": "COc1nc([NH])ns1", "anion": "COc1nc([NH-])ns1", "electron_affinity_kj_per_mol": 205}